**Geometry (computed, isolated molecules, Å, at the energy minimum)**

31
C9H18FN3
N -0.076 1.905 0.038
C -1.058 -0.194 -0.823
H -2.560 -1.057 -2.173
C -0.951 -2.477 -1.621
H 0.944 -0.664 -1.343
H -0.453 -2.940 -2.471
C 2.662 1.391 2.399
H -1.754 -3.144 -1.310
C -1.483 -1.064 -2.005
H 0.338 -0.488 1.631
C -2.086 -0.330 0.300
H 2.478 0.412 2.835
H 1.923 -0.743 0.888
H -0.713 2.059 0.807
H -0.998 -0.717 -2.918
C 0.281 -0.871 -0.496
N 1.457 1.879 1.741
N 0.020 -2.306 -0.512
H -1.653 1.850 -1.306
H -3.025 0.132 -0.009
H -2.299 -1.375 0.526
C 0.938 -0.302 0.738
C -0.752 1.272 -1.098
H -1.768 0.147 1.227
H 3.522 1.322 1.729
F 2.071 1.361 -0.454
H -0.428 -2.561 0.359
H -0.099 1.353 -1.968
H 2.905 2.071 3.212
H 1.537 2.864 1.524
C 1.078 1.214 0.550

Structure: CN[C@@]1(F)C[C@H]2NCC[C@]2(C)CN1

45
C14H25FN2O3
H -2.254 0.003 0.002
C -0.247 -0.205 3.538
H -3.978 0.170 -0.398
C 4.818 -0.139 1.319
H -2.378 3.093 -1.389
H 2.881 -1.850 0.943
O 0.764 1.101 1.869
C 2.053 -1.147 0.897
H -2.008 -4.343 -1.177
C -2.529 1.028 -1.923
C -2.977 0.053 -0.809
H -3.299 -3.645 -2.098
H -2.055 -0.235 -3.739
C 0.385 1.144 -0.554
H -0.005 0.128 -0.613
H -1.311 1.929 0.509
N 3.625 0.692 1.266
H -0.575 -1.207 3.804
H 4.641 -1.007 1.950
F 2.903 0.123 -0.878
H 1.336 -1.497 0.151
H 5.156 -0.475 0.336
H 0.499 0.132 4.253
H -0.305 3.142 -0.229
N -2.485 -3.533 -1.527
H 3.844 1.651 1.039
H -3.663 -1.433 -2.282
H -1.098 0.472 3.561
H -0.349 -0.570 1.404
H 0.924 1.329 -1.485
H -0.838 -0.292 -2.448
C -1.696 2.262 -1.588
O -1.013 -2.167 -0.506
H -1.129 2.543 -2.481
C -1.896 -0.175 -2.664
C 0.360 -0.218 2.165
O 1.458 -1.097 2.177
H 1.803 2.253 0.605
C -0.745 2.154 -0.396
C 1.383 1.243 0.593
H 5.615 0.440 1.780
C -2.745 -1.128 -1.780
C -2.003 -2.307 -1.207
H -3.407 1.347 -2.489
C 2.540 0.240 0.497

Structure: CN[C@@]1(F)CO[C@@H](C)O[C@@H]1CCC[C@H]1C[C@@H](C(N)=O)C1

45
C14H25FN2O3
H 1.084 -3.479 -4.122
H 2.763 -3.429 0.097
C -0.205 0.135 -1.387
C -0.595 3.625 4.451
C -1.064 1.635 2.860
H -0.365 4.308 6.359
H -0.906 4.073 1.862
C 0.522 -1.655 -3.073
O 1.435 -3.660 -2.130
O 0.785 -1.932 -0.716
C -1.081 1.858 0.248
H 2.221 -0.852 -2.404
N -1.003 3.859 5.727
H -0.084 2.307 0.293
H -1.620 2.371 -0.554
C -0.062 -1.338 -1.696
C -1.778 2.094 1.569
H 1.854 -4.951 0.098
C 0.625 -3.174 -3.186
C -1.799 3.522 2.156
H -0.382 -3.603 -3.131
C -1.582 2.915 3.562
F -0.409 -1.268 -4.040
H -1.336 0.676 3.297
C -0.953 0.377 -0.084
H 3.047 -2.373 -4.160
H 0.018 1.698 2.744
C 1.774 -3.871 0.195
H -0.730 0.605 -2.222
H 1.367 -3.625 1.173
H -1.951 -0.068 -0.148
H -0.136 -3.749 -0.830
O 0.504 3.965 4.053
C 0.880 -3.328 -0.881
H -1.899 3.562 6.057
C 2.601 -1.392 -4.347
H 2.038 -1.432 -5.278
H -2.792 1.686 1.540
N 1.726 -0.928 -3.281
H -2.529 2.733 4.070
H 0.784 0.591 -1.339
H -0.432 -0.134 0.729
H -1.050 -1.818 -1.657
H -2.684 4.135 2.003
H 3.402 -0.668 -4.477

Structure: CN[C@@]1(F)CO[C@@H](C)O[C@H]1CCC[C@H]1C[C@@H](C(N)=O)C1

54
C17H30FN3O3
H 1.467 -0.784 -1.217
H 0.685 -2.754 3.524
H 0.651 3.921 -1.765
H 2.670 2.809 -2.407
C -0.207 -0.326 2.755
C -0.012 -3.619 0.905
F -1.581 2.467 -2.080
H -2.372 0.364 -0.732
H -0.424 0.472 2.045
O 1.168 0.526 -4.993
H 2.655 4.559 -0.467
C 0.579 -0.289 -0.809
H 1.761 -0.514 -3.311
C -1.319 -3.056 4.221
H -0.685 -1.118 -3.090
H 1.211 4.708 0.533
C -0.310 -1.402 -0.306
H 0.860 -0.303 2.987
H -1.665 -1.685 1.933
H -1.086 -3.958 4.784
H -3.582 1.413 0.906
C -0.326 -2.862 3.103
H 2.518 1.604 -1.121
H 1.000 -5.273 0.332
H -3.260 2.726 -0.238
C -0.915 1.674 -1.086
H -1.293 -2.209 4.906
H -0.755 -0.116 3.674
C 1.050 0.258 -3.615
H 2.282 3.318 0.742
O -0.363 -4.001 2.246
H 2.097 0.552 -5.225
C -0.601 -1.676 2.187
N -0.020 2.506 -0.334
H -2.325 -3.153 3.813
H -0.543 3.160 0.232
C -0.050 0.661 -1.826
C -0.387 -0.077 -3.151
H 1.243 -1.883 1.095
H 1.940 -4.135 1.024
H -2.285 2.540 1.236
H 0.925 0.269 0.063
H -0.852 -3.881 0.263
C 1.956 2.237 -1.812
H -1.093 0.494 -3.751
N -1.880 1.091 -0.230
C 0.182 -2.105 0.941
C 0.979 1.453 -2.650
C 1.851 3.998 0.007
N 1.157 -4.277 0.397
H 0.392 2.178 -3.221
C -2.799 2.003 0.438
C 1.067 3.219 -1.031
O -1.359 -1.723 -0.824

Structure: CN[C@@]1(F)N[C@@H](C)C[C@H]2[C@H](O)C[C@@]21CC(=O)[C@H]1[C@H](C)[C@@H](C)O[C@@H]1N

51
C12H28N5O3PS2
C 1.278 -2.857 -3.249
H 0.514 -3.867 0.978
C 1.636 -0.863 0.494
H 2.908 -2.506 1.281
H 1.014 -3.781 -2.737
S -2.596 2.789 1.803
C 1.329 4.009 0.574
H -2.710 3.193 3.966
H 3.026 -3.723 -1.027
C -0.966 2.606 0.998
H 4.100 -3.107 -2.310
H 2.574 -0.411 0.153
H -3.406 -1.456 0.492
S -0.445 4.317 0.616
H 1.801 4.943 0.279
N -0.908 1.724 -0.108
H -2.804 1.921 -1.096
H -0.340 2.240 1.809
N 0.056 -2.613 -0.539
C 0.928 -1.464 -0.774
H -2.273 4.581 3.104
H 4.070 -2.308 -0.750
H 0.602 0.464 -1.691
H 0.421 0.006 2.073
H -0.765 -0.646 -1.866
H 1.700 3.713 1.553
H 1.556 3.246 -0.168
C 3.451 -2.831 -1.478
C -2.816 -0.689 -0.006
H 1.240 1.181 1.032
O -3.420 3.601 0.962
H 0.390 -4.565 -0.487
H -2.648 -1.019 -1.030
C -0.527 0.312 0.122
H -3.404 0.229 -0.017
N -2.195 3.577 3.186
O -3.046 1.494 2.224
C 0.708 0.232 1.047
C -1.736 2.067 -1.259
P 2.177 -1.693 -2.156
C 2.021 -1.901 1.519
N 0.745 -3.752 -0.002
O 1.421 -2.077 2.555
H -1.734 -0.264 1.645
N -1.543 -0.566 0.698
H -0.670 -2.304 0.104
H 0.367 -2.388 -3.616
H -1.575 3.117 -1.498
C 0.009 -0.299 -1.184
H 1.914 -3.084 -4.105
H -1.427 1.472 -2.113

Structure: CN[C@@]1(N(C)[C@@H](SC)S(N)(=O)=O)C[C@@H](C=O)[C@](NN)(P(C)C)C1

51
C12H28N5O3PS2
N -4.199 -0.072 -2.162
N 1.285 -2.549 0.750
O 4.211 -1.219 0.778
H 0.690 -0.283 -3.340
C -0.550 2.749 -1.587
N -0.766 1.421 1.086
C -1.601 0.613 -2.021
C 1.069 -1.114 0.869
S -1.477 0.609 -3.841
C -0.056 0.853 -0.053
H 0.148 -0.661 -4.987
H -1.509 -0.710 2.768
C -0.370 2.700 1.658
O -3.559 2.359 -2.448
C -0.153 -0.610 -3.944
H -0.074 3.462 0.933
H -0.767 -1.440 4.196
H -0.493 -1.590 -3.617
N -0.534 1.306 -1.388
C 1.474 1.136 0.045
H 3.026 -1.781 3.204
N 1.565 -2.941 -0.603
O -3.449 1.240 -0.230
H -1.759 1.402 0.897
C 1.986 -1.874 3.517
H 1.649 -2.900 3.367
H -0.817 -2.355 2.675
C 3.455 -0.275 0.875
H -1.100 -0.995 0.500
H -4.564 0.059 -3.095
H 0.448 2.562 2.367
C -0.155 -0.676 0.062
H 2.569 -2.953 -0.756
H -0.026 -1.157 -0.909
C 2.144 -0.229 0.162
H 0.423 3.162 -1.330
P 0.914 -0.618 2.689
C -0.708 -1.362 3.110
H 2.068 -2.809 1.335
H 1.823 1.679 -0.830
H 3.694 0.564 1.553
H -1.634 -0.422 -1.694
H -0.749 2.955 -2.637
H -1.312 3.253 -0.987
H -1.218 3.089 2.218
S -3.291 1.199 -1.657
H 1.699 1.732 0.928
H 1.224 -3.886 -0.709
H 1.948 -1.658 4.585
H -4.909 -0.292 -1.477
H 2.287 -0.674 -0.825

Structure: CN[C@@]1(N(C)[C@H](SC)S(N)(=O)=O)C[C@@H](C=O)[C@@](NN)(P(C)C)C1